Calculated enthalpies of isomers (isolated molecules, 298.15 K):

**C15H20N2OS (±1.2 kJ/mol)**

isomer	ΔH relative to the lowest isomer listed (kJ/mol)
O=C(Nc1ccccc1)[C@@H]1C[C@H]2CCNCC[C@@H]2S1	0
O=C(Nc1ccccc1)[C@@H]1C[C@H]2CCNCC[C@H]2S1	0
O=C(Nc1ccccc1)[C@@H]1C[C@@H]2CCNCC[C@H]2S1	4
O=C(Nc1ccccc1)[C@@H]1C[C@@H]2CCNCC[C@@H]2S1	5

**C6H10O3S (±0.8 kJ/mol)**

isomer	ΔH relative to the lowest isomer listed (kJ/mol)
C=C/C=C(\O)CS(C)(=O)=O	0
C=C/C=C(/O)CS(C)(=O)=O	6

**C8H12O2 (±0.8 kJ/mol)**

isomer	ΔH relative to the lowest isomer listed (kJ/mol)
C/C=C/[C@@H]1C[C@@H]1CC(=O)O	0
C/C=C/[C@@H]1C[C@H]1CC(=O)O	0
C/C=C\[C@@H]1C[C@@H]1CC(=O)O	2
C/C=C\[C@@H]1C[C@H]1CC(=O)O	3

**C13H29N2OPSi (±1.2 kJ/mol)**

isomer	ΔH relative to the lowest isomer listed (kJ/mol)
CN(C)[C@@]1([Si](C)(C)CP(C)C)CN[C@H]2OCC[C@H]21	0
CN(C)[C@@]1([Si](C)(C)CP(C)C)CN[C@@H]2OCC[C@@H]21	12
CN(C)[C@@]1([Si](C)(C)CP(C)C)CN[C@H]2OCC[C@@H]21	72
CN(C)[C@@]1([Si](C)(C)CP(C)C)CN[C@@H]2OCC[C@H]21	75

**C11H11N3OS (±1.1 kJ/mol)**

isomer	ΔH relative to the lowest isomer listed (kJ/mol)
C[S@@](=O)[C@@](N)(C#N)Cc1ccc(C#N)cc1	0
C[S@@](=O)[C@](N)(C#N)Cc1ccc(C#N)cc1	8

**C16H24N2O2 (±1.3 kJ/mol)**

isomer	ΔH relative to the lowest isomer listed (kJ/mol)
CC(=O)CN(C)[C@@H]1CC[C@H](Oc2ccc(CN)cc2)C1	0
CC(=O)CN(C)[C@@H]1CC[C@@H](Oc2ccc(CN)cc2)C1	2

**C7H7NOS (±1.9 kJ/mol)**

isomer	ΔH relative to the lowest isomer listed (kJ/mol)
C=NC(=O)Cc1cccs1	0
C#CCSC(=O)CCC#N	111

**C10H17F2N (±2 kJ/mol)**

isomer	ΔH relative to the lowest isomer listed (kJ/mol)
CN[C@@H]1[C@@H]2CC[C@@H]2[C@H](C)[C@H]1C(F)F	0
FC(F)[C@@H]1CN[C@H](CCC2CC2)C1	14